Computed conformers (gas phase, atoms numbered as in the SMILES, hydrogens last, machine-learned potential, ±0.1 kcal/mol):

CN(C)[C@@]12NC[C@H]1CN(CN[C@@H]1CC[C@H](Cl)C1)CO2:

conformer: shape | ΔE (kcal/mol)
1: C1-N2-C4-N5 -55°; C8-N9-C10-N11 71°; N9-C10-N11-C12 -177°; C10-N11-C12-C13 -64°; N2 on C4 axial; N5 on C4 equatorial; C6 on C7 equatorial; C10 on N9 axial | 0.00
2: C1-N2-C4-N5 -54°; C8-N9-C10-N11 70°; N9-C10-N11-C12 73°; C10-N11-C12-C13 -171°; N2 on C4 axial; N5 on C4 equatorial; C6 on C7 equatorial; C10 on N9 axial | 0.46
3: C1-N2-C4-N5 -55°; C8-N9-C10-N11 157°; N9-C10-N11-C12 -82°; C10-N11-C12-C13 -168°; N2 on C4 axial; N5 on C4 equatorial; C6 on C7 equatorial; C10 on N9 axial | 1.43
4: C1-N2-C4-N5 -54°; C8-N9-C10-N11 153°; N9-C10-N11-C12 -58°; C10-N11-C12-C13 -160°; N2 on C4 axial; N5 on C4 equatorial; C6 on C7 equatorial; C10 on N9 axial | 1.77
5: C1-N2-C4-N5 -53°; C8-N9-C10-N11 -165°; N9-C10-N11-C12 -177°; C10-N11-C12-C13 -65°; N2 on C4 axial; N5 on C4 equatorial; C6 on C7 equatorial; C10 on N9 equatorial | 2.37

C=CC[C@@H]1CC[C@@H](c2ccc(OC)cc2)C1=O:

1: C1-C2-C3-C4 -118°; C2-C3-C4-C5 62°; C6-C7-C8-C9 -109°; C10-C11-O12-C13 -1° | 0.00
2: C1-C2-C3-C4 117°; C2-C3-C4-C5 -67°; C6-C7-C8-C9 178°; C10-C11-O12-C13 179° | 0.07
3: C1-C2-C3-C4 117°; C2-C3-C4-C5 -66°; C6-C7-C8-C9 73°; C10-C11-O12-C13 1° | 0.08
4: C1-C2-C3-C4 -116°; C2-C3-C4-C5 61°; C6-C7-C8-C9 74°; C10-C11-O12-C13 0° | 0.11
5: C1-C2-C3-C4 99°; C2-C3-C4-C5 53°; C6-C7-C8-C9 -3°; C10-C11-O12-C13 180° | 0.56

Cc1ncnnc1NCC1CCCCC1:

1: N6-C7-N8-C9 12°; C7-N8-C9-C10 72°; N8-C9-C10-C11 -175°; C9 on C10 equatorial | 0.00
2: N6-C7-N8-C9 5°; C7-N8-C9-C10 97°; N8-C9-C10-C11 -62°; C9 on C10 equatorial | 0.99
3: N6-C7-N8-C9 -10°; C7-N8-C9-C10 179°; N8-C9-C10-C11 -62°; C9 on C10 equatorial | 1.46
4: N6-C7-N8-C9 12°; C7-N8-C9-C10 73°; N8-C9-C10-C11 63°; C9 on C10 axial | 1.84
5: N6-C7-N8-C9 -129°; C7-N8-C9-C10 48°; N8-C9-C10-C11 -179°; C9 on C10 equatorial | 2.75